Calculated geometry and vibrations (gas phase, Å, at the energy minimum):

C=CCCc1ccco1, C8H10O:

Vibrational wavenumbers, cm⁻¹: 40, 58, 93, 162, 252, 344, 371, 469, 611, 634, 655, 699, 744, 809, 841, 876, 899, 907, 935, 946, 994, 1022, 1026, 1039, 1104, 1136, 1176, 1193, 1244, 1268, 1280, 1323, 1355, 1370, 1424, 1462, 1481, 1492, 1553, 1646, 1694, 3038, 3044, 3087, 3103, 3140, 3151, 3234, 3258, 3269, 3293
Zero-point energy: 4.354 eV
Entropy at 298.15 K (vibrations below 60 cm^-1 counted as 60): 388.0 J/(mol K)
Rotational constants (GHz): 3.630, 0.939, 0.891

19
C=CCCc1ccco1 C8H10O
H -3.175 -1.820 -0.940
C 0.131 1.320 1.022
H 1.383 -0.423 1.303
C -0.351 -1.047 0.309
H -0.065 -0.404 2.304
H 0.595 1.898 1.822
H -0.939 1.538 1.039
O -1.709 -0.936 0.223
C 0.710 1.729 -0.295
C 1.675 2.635 -0.442
H 0.313 1.230 -1.173
H 1.123 -2.230 -0.754
H 2.096 3.149 0.413
C -1.059 -2.439 -1.293
H -1.094 -3.171 -2.079
C 0.321 -0.177 1.308
H 2.066 2.889 -1.416
C 0.096 -1.951 -0.598
C -2.118 -1.791 -0.755

NC(=O)[C@@H]1CCC[C@@H](C2CC2)C1, C10H17NO:

Vibrational wavenumbers, cm⁻¹: 34, 71, 82, 128, 161, 211, 247, 270, 300, 336, 396, 416, 434, 458, 500, 540, 552, 642, 720, 776, 802, 812, 830, 860, 888, 898, 911, 929, 971, 987, 1011, 1049, 1060, 1074, 1078, 1090, 1124, 1132, 1136, 1165, 1179, 1203, 1223, 1228, 1260, 1293, 1297, 1303, 1336, 1340, 1376, 1382, 1386, 1388, 1417, 1443, 1473, 1477, 1490, 1496, 1506, 1518, 1626, 1757, 3003, 3011, 3019, 3023, 3033, 3038, 3071, 3074, 3079, 3097, 3135, 3138, 3143, 3224, 3237, 3606, 3744
Zero-point energy: 7.077 eV
Entropy at 298.15 K (vibrations below 60 cm^-1 counted as 60): 447.2 J/(mol K)
Rotational constants (GHz): 1.575, 0.633, 0.526

29
NC(=O)[C@@H]1CCC[C@@H](C2CC2)C1 C10H17NO
H 0.858 1.948 -1.968
C 1.019 -1.022 1.064
H -1.448 0.069 1.776
H 1.992 0.360 -0.244
C 0.058 1.216 -1.943
H -0.823 1.469 2.631
C 1.128 -0.312 -0.283
H -0.715 -3.689 2.129
H -0.952 -0.190 -0.732
H 1.499 0.682 2.266
H -1.173 2.450 -3.332
H -2.110 1.209 -2.384
C -0.190 0.456 -3.213
H 0.435 0.659 -4.069
H 1.312 -1.039 -1.073
H 0.564 -0.514 3.137
H -0.506 -0.572 -3.109
C -0.446 1.483 0.500
C -0.116 0.508 -0.626
C -1.153 1.528 -2.773
H 1.987 -1.475 1.305
H 0.361 2.220 0.583
H -1.355 2.035 0.253
C 0.666 -0.019 2.171
C 0.035 -2.186 0.990
H 0.381 -2.662 2.974
C -0.601 0.759 1.833
O -0.518 -2.535 -0.036
N -0.189 -2.835 2.170

NC(=O)[C@@H]1CCC[C@H](C2CC2)C1, C10H17NO:

Vibrational wavenumbers, cm⁻¹: 23, 68, 94, 105, 118, 142, 200, 250, 266, 312, 340, 393, 434, 468, 500, 525, 590, 636, 762, 778, 803, 829, 838, 875, 884, 902, 931, 938, 972, 990, 1008, 1047, 1060, 1072, 1085, 1090, 1120, 1138, 1138, 1161, 1184, 1202, 1224, 1241, 1259, 1280, 1299, 1307, 1325, 1348, 1374, 1376, 1382, 1387, 1432, 1438, 1473, 1488, 1492, 1496, 1509, 1518, 1625, 1761, 2978, 3009, 3014, 3019, 3028, 3037, 3072, 3075, 3076, 3088, 3138, 3141, 3146, 3224, 3237, 3610, 3756
Zero-point energy: 7.064 eV
Entropy at 298.15 K (vibrations below 60 cm^-1 counted as 60): 459.1 J/(mol K)
Rotational constants (GHz): 1.603, 0.528, 0.443

29
NC(=O)[C@@H]1CCC[C@H](C2CC2)C1 C10H17NO
H 1.783 -1.856 -0.331
C -2.294 -1.420 -1.206
H 2.774 2.293 0.531
H 2.166 3.281 1.934
H -0.249 -1.058 -1.751
C 1.154 -0.520 1.231
H 0.031 1.990 1.913
C 0.761 3.182 0.209
H -0.320 -3.163 -0.456
H 2.171 -0.279 1.543
H 1.474 -2.657 1.199
H 0.842 3.068 -0.863
C -0.797 0.253 -0.138
O -3.162 -1.555 -0.363
C 1.109 -1.874 0.532
H -1.164 1.039 -0.802
C 0.648 1.928 1.025
C 0.615 0.591 0.333
H 0.543 -0.562 2.138
H 0.223 4.059 0.533
C 1.924 2.716 1.047
N -2.557 -1.535 -2.535
H -1.839 -1.441 -3.225
C -0.303 -2.205 0.067
H -0.970 -2.296 0.927
H -3.495 -1.749 -2.821
H 1.265 0.658 -0.550
C -0.857 -1.105 -0.841
H -1.471 0.218 0.722

CC[C@@](N)(C#N)CCC#N, C7H11N3:

Vibrational wavenumbers, cm⁻¹: 49, 102, 130, 137, 172, 185, 249, 269, 282, 300, 362, 368, 427, 440, 548, 583, 604, 689, 792, 829, 877, 896, 955, 990, 1007, 1075, 1084, 1094, 1155, 1188, 1248, 1266, 1314, 1356, 1368, 1386, 1399, 1431, 1479, 1490, 1500, 1512, 1517, 1663, 2273, 2297, 3042, 3051, 3058, 3072, 3100, 3113, 3122, 3129, 3137, 3497, 3584
Zero-point energy: 4.788 eV
Entropy at 298.15 K (vibrations below 60 cm^-1 counted as 60): 427.8 J/(mol K)
Rotational constants (GHz): 2.099, 0.935, 0.800

21
CC[C@@](N)(C#N)CCC#N C7H11N3
C 1.178 0.078 -0.510
H 1.708 -1.352 1.528
H -1.614 0.018 1.578
H -2.766 -1.240 -0.013
N -1.479 -0.778 -2.816
C 0.372 0.008 0.793
H 2.233 -0.008 -0.239
H 0.932 -0.806 -1.099
C -1.577 -0.936 -1.675
H 0.349 -1.242 2.418
H 1.624 1.344 -2.188
C 0.730 1.180 1.631
N 1.008 2.074 2.312
C -1.153 0.054 0.590
H -0.055 1.416 -1.699
C 0.964 1.345 -1.324
H -1.437 1.007 0.145
H -1.198 -2.036 0.058
N 0.704 -1.244 1.469
H 1.183 2.234 -0.733
C -1.706 -1.116 -0.229

C[Si](C)(C)[C@@H]1C=C1CC#N, C8H13NSi:

Vibrational wavenumbers, cm⁻¹: 42, 51, 67, 113, 138, 150, 165, 172, 189, 197, 213, 253, 276, 347, 354, 408, 533, 600, 666, 674, 678, 703, 708, 726, 771, 778, 863, 868, 874, 918, 929, 974, 1021, 1050, 1159, 1256, 1286, 1288, 1294, 1306, 1329, 1457, 1460, 1462, 1463, 1470, 1472, 1478, 1838, 2301, 3016, 3025, 3026, 3027, 3053, 3106, 3108, 3108, 3109, 3110, 3114, 3115, 3290
Zero-point energy: 5.021 eV
Entropy at 298.15 K (vibrations below 60 cm^-1 counted as 60): 484.0 J/(mol K)
Rotational constants (GHz): 1.605, 0.827, 0.670

23
C[Si](C)(C)[C@@H]1C=C1CC#N C8H13NSi
H 3.566 0.660 -0.353
H -0.290 -2.240 -1.720
N 1.536 1.854 -2.430
H 1.277 -1.552 0.979
H -3.017 -1.700 0.567
H 3.069 2.219 0.305
C -0.731 -1.241 -1.716
H -2.136 -1.277 2.036
H -1.712 -1.312 -2.188
C 0.806 -0.574 0.847
C 1.182 0.481 1.898
H -2.511 1.219 -0.446
H -1.567 1.607 0.991
C -2.024 -1.655 1.018
C 2.066 1.618 -1.431
C 1.762 0.602 0.753
C 2.705 1.299 -0.151
H 1.021 0.816 2.904
H -1.643 -2.675 1.083
C -1.510 1.185 -0.014
H -0.868 1.829 -0.616
H -0.108 -0.592 -2.334
Si -0.874 -0.569 0.020

C#CCNC(=O)OCC(N)=O, C6H8N2O3:

Vibrational wavenumbers, cm⁻¹: 18, 35, 59, 76, 144, 217, 230, 274, 300, 320, 379, 416, 489, 515, 539, 595, 652, 652, 677, 688, 739, 795, 889, 904, 939, 1014, 1038, 1077, 1144, 1186, 1268, 1297, 1309, 1378, 1396, 1421, 1478, 1479, 1565, 1626, 1768, 1780, 2180, 3079, 3085, 3132, 3181, 3462, 3559, 3645, 3712
Zero-point energy: 3.955 eV
Entropy at 298.15 K (vibrations below 60 cm^-1 counted as 60): 447.8 J/(mol K)
Rotational constants (GHz): 2.253, 0.553, 0.498

19
C#CCNC(=O)OCC(N)=O C6H8N2O3
H 0.016 3.064 -1.846
O 0.100 0.849 1.128
C -0.585 0.579 0.162
N 0.615 -1.968 1.497
N -0.596 1.269 -1.002
C 0.444 2.236 -1.284
H -1.084 0.842 -1.770
C 2.481 1.181 -2.651
H -2.663 -1.593 1.244
C -1.674 -1.160 1.330
O -1.098 -3.439 1.723
H 0.788 2.623 -0.327
H 0.885 -0.999 1.510
C 1.572 1.665 -2.027
H 3.289 0.757 -3.194
C -0.692 -2.308 1.533
H -1.625 -0.473 2.173
H 1.288 -2.687 1.691
O -1.462 -0.438 0.109